Isomers, computed (gas phase, 298.15 K)

**C10H12OS (±0.5 kcal/mol)**

| isomer | ΔH relative to the lowest isomer listed (kcal/mol) |
| --- | --- |
| CS[C@@H](C(C)=O)c1ccccc1 | 0.0 |
| CSCC(=O)Cc1ccccc1 | 0.7 |
| C=CC/C=C/OCc1cccs1 | 41.9 |
| COC[C@@H]1C=C(c2cccs2)C1 | 46.0 |

**C7H10N2O (±0.5 kcal/mol)**

| isomer | ΔH relative to the lowest isomer listed (kcal/mol) |
| --- | --- |
| C=CCCC(=O)NCC#N | 0.0 |
| N#CCNC(=O)CC1CC1 | 5.9 |

**C8H13BN4O2S (±0.3 kcal/mol)**

| isomer | ΔH relative to the lowest isomer listed (kcal/mol) |
| --- | --- |
| OB(O)C1(/N=N/c2cnsn2)CCCCC1 | 0.0 |
| OB(O)C1(/N=N\c2cnsn2)CCCCC1 | 14.2 |

**C11H14O2 (±0.2 kcal/mol)**

| isomer | ΔH relative to the lowest isomer listed (kcal/mol) |
| --- | --- |
| COC[C@@H](c1ccccc1)[C@H]1CO1 | 0.0 |
| COC[C@@H](c1ccccc1)[C@@H]1CO1 | 0.6 |

**C6H14O3S (±0.2 kcal/mol)**

| isomer | ΔH relative to the lowest isomer listed (kcal/mol) |
| --- | --- |
| C[S@@](=O)C[C@H](CO)CCO | 0.0 |
| C[S@@](=O)C[C@@H](CO)CCO | 0.0 |

**C8H6N2O (±0.5 kcal/mol)**

| isomer | ΔH relative to the lowest isomer listed (kcal/mol) |
| --- | --- |
| O=Cc1nc2ccccc2[nH]1 | 0.0 |
| CC(=O)c1cnccc1C#N | 17.9 |

**C6H11NO2 (±0.4 kcal/mol)**

| isomer | ΔH relative to the lowest isomer listed (kcal/mol) |
| --- | --- |
| CCC[C@@H](O)[C@H](O)C#N | 0.0 |
| CCC[C@@](O)(C#N)OC | 5.3 |
| C#CCC(O)(O)CCN | 22.9 |
| CC#CC[C@@](N)(O)OC | 27.4 |
| C#CC[C@@](O)(CN)OC | 37.4 |
| C#C[C@@](O)(CCN)OC | 39.3 |

**C9H13NO4 (±0.2 kcal/mol)**

| isomer | ΔH relative to the lowest isomer listed (kcal/mol) |
| --- | --- |
| C=C[C@@H](OC/C=C/CC(=O)O)C(N)=O | 0.0 |
| C=C[C@@H](OC/C=C\CC(=O)O)C(N)=O | 2.1 |